Bonds broken and formed, calculated (gas phase, 298.15 K, bond dissociation enthalpies in kcal/mol, ±0.4 kcal/mol)

NCCNCS + Br → NCCBr + NCS
Broken: C-N in NCCNCS 84.9, Br-H in Br 87.2
Formed: C-Br in NCCBr 72.3, N-H in NCS 100.7
ΔH = 172.1 - 173.0 = -0.9 kcal/mol